# Calculated conformers (gas phase, atoms numbered as in the SMILES, hydrogens last, ±0.4 kJ/mol)

## CC(C)(C)c1c([C@@](N)(O)Cl)ccc2cc3ccccc3cc12

conformer  shape                                                                       ΔE (kJ/mol)
1          C1-C2-C5-C6 101°; C5-C6-C7-N8 -136°; C6-C7-N8-H32 43°; C6-C7-O9-H34 -159°   0.0
2          C1-C2-C5-C6 105°; C5-C6-C7-N8 -29°; C6-C7-N8-H32 -52°; C6-C7-O9-H34 161°    11.5
3          C1-C2-C5-C6 20°; C5-C6-C7-N8 22°; C6-C7-N8-H32 61°; C6-C7-O9-H34 172°       12.8
4          C1-C2-C5-C6 138°; C5-C6-C7-N8 21°; C6-C7-N8-H32 48°; C6-C7-O9-H34 -169°     17.2
5          C1-C2-C5-C6 128°; C5-C6-C7-N8 157°; C6-C7-N8-H32 -164°; C6-C7-O9-H34 -107°  19.1

## Cc1ccc(/C(=C\[Si](C)(C)C)C2CC2)cc1

conformer  shape                                                   ΔE (kJ/mol)
1          C4-C5-C6-C7 -102°; C6-C7-Si8-C9 38°; C5-C6-C12-C13 39°  0.0
2          C4-C5-C6-C7 57°; C6-C7-Si8-C9 32°; C5-C6-C12-C13 -96°   3.4

## CC(C)c1cc(CCCO)c(/C(=N/O)S(N)(=O)=O)c(CN)c1CCl

conformer  shape                                                                                                                                                             ΔE (kJ/mol)
1          C1-C2-C4-C5 64°; C5-C6-C7-C8 70°; C6-C7-C8-C9 74°; C7-C8-C9-O10 66°; C8-C9-O10-H39 63°; hydrogen bond N16-H···N21 2.02 Å                                          0.0
2          C1-C2-C4-C5 -57°; C5-C6-C7-C8 79°; C6-C7-C8-C9 74°; C7-C8-C9-O10 61°; C8-C9-O10-H39 72°; hydrogen bond N16-H···O14 2.12 Å                                         0.8
3          C1-C2-C4-C5 -91°; C5-C6-C7-C8 104°; C6-C7-C8-C9 153°; C7-C8-C9-O10 -156°; C8-C9-O10-H39 -60°; hydrogen bond N16-H···O14 2.26 Å; hydrogen bond N16-H···O10 2.02 Å  1.7
4          C1-C2-C4-C5 106°; C5-C6-C7-C8 85°; C6-C7-C8-C9 -61°; C7-C8-C9-O10 -55°; C8-C9-O10-H39 -70°; hydrogen bond N16-H···O14 2.22 Å                                      10.7
5          C1-C2-C4-C5 123°; C5-C6-C7-C8 74°; C6-C7-C8-C9 173°; C7-C8-C9-O10 173°; C8-C9-O10-H39 170°                                                                        17.7

## COC1(C(=O)Nc2ccccn2)CCCCC1

conformer  shape                                                                                                       ΔE (kJ/mol)
1          C1-O2-C3-C4 -73°; O2-C3-C4-O5 157°; C3-C4-N6-C7 -176°; C4-N6-C7-C8 1°; O2 on C3 axial; C4 on C3 equatorial  0.0
2          C1-O2-C3-C4 -69°; O2-C3-C4-O5 146°; C3-C4-N6-C7 -178°; C4-N6-C7-C8 1°; O2 on C3 equatorial; C4 on C3 axial  5.7
3          C1-O2-C3-C4 70°; O2-C3-C4-O5 6°; C3-C4-N6-C7 -178°; C4-N6-C7-C8 -4°; O2 on C3 axial; C4 on C3 equatorial    21.6
4          C1-O2-C3-C4 72°; O2-C3-C4-O5 -158°; C3-C4-N6-C7 175°; C4-N6-C7-C8 1°                                        25.2

## CC[C@@H]1CCC[C@@H]1S(=O)(=O)c1ccccc1C(=O)OC

conformer  shape                                                                                                  ΔE (kJ/mol)
1          C1-C2-C3-C4 -62°; C6-C7-S8-O9 174°; C7-S8-C11-C12 -102°; C15-C16-C17-O18 115°; C16-C17-O19-C20 -178°   0.0
2          C1-C2-C3-C4 -171°; C6-C7-S8-O9 54°; C7-S8-C11-C12 109°; C15-C16-C17-O18 -115°; C16-C17-O19-C20 178°    0.5
3          C1-C2-C3-C4 -68°; C6-C7-S8-O9 -172°; C7-S8-C11-C12 -97°; C15-C16-C17-O18 -52°; C16-C17-O19-C20 173°    1.9
4          C1-C2-C3-C4 -71°; C6-C7-S8-O9 72°; C7-S8-C11-C12 105°; C15-C16-C17-O18 -115°; C16-C17-O19-C20 179°     2.3
5          C1-C2-C3-C4 -153°; C6-C7-S8-O9 -49°; C7-S8-C11-C12 -102°; C15-C16-C17-O18 116°; C16-C17-O19-C20 -179°  4.1

## CC[C@@H]1CCC[C@H]1S(=O)(=O)c1ccccc1C(=O)OC

conformer  shape                                                                                                ΔE (kJ/mol)
1          C1-C2-C3-C4 -177°; C6-C7-S8-O9 55°; C7-S8-C11-C12 102°; C15-C16-C17-O18 -115°; C16-C17-O19-C20 179°  0.0
2          C1-C2-C3-C4 60°; C6-C7-S8-O9 176°; C7-S8-C11-C12 103°; C15-C16-C17-O18 -114°; C16-C17-O19-C20 178°   2.3
3          C1-C2-C3-C4 -62°; C6-C7-S8-O9 -50°; C7-S8-C11-C12 -83°; C15-C16-C17-O18 90°; C16-C17-O19-C20 -175°   8.2
4          C1-C2-C3-C4 -173°; C6-C7-S8-O9 -65°; C7-S8-C11-C12 74°; C15-C16-C17-O18 70°; C16-C17-O19-C20 -174°   12.5